Conformers (calculated, gas phase, atoms numbered as in the SMILES, hydrogens last, ±0.1 kcal/mol):

O=C(O)C(O)(O)CC(F)F

conformer	shape	relative energy (kcal/mol)
1	O1-C2-O3-H11 2°; O1-C2-C4-O5 19°; C2-C4-O5-H12 -35°; C2-C4-O6-H13 -173°; C2-C4-C7-C8 -169°	0.00
2	O1-C2-O3-H11 -1°; O1-C2-C4-O5 -129°; C2-C4-O5-H12 -59°; C2-C4-O6-H13 -164°; C2-C4-C7-C8 -172°	0.70
3	O1-C2-O3-H11 -169°; O1-C2-C4-O5 148°; C2-C4-O5-H12 167°; C2-C4-O6-H13 -8°; C2-C4-C7-C8 171°; hydrogen bond O3-H···O5 1.99 Å; hydrogen bond O6-H···O1 2.11 Å	1.18
4	O1-C2-O3-H11 -2°; O1-C2-C4-O5 9°; C2-C4-O5-H12 -25°; C2-C4-O6-H13 -61°; C2-C4-C7-C8 -66°; hydrogen bond O5-H···O1 2.14 Å	1.85
5	O1-C2-O3-H11 -1°; O1-C2-C4-O5 108°; C2-C4-O5-H12 -155°; C2-C4-O6-H13 -57°; C2-C4-C7-C8 75°	2.11

16
O=C(O)C(O)(O)CC(F)F conformer 1, 0.00 kcal/mol
O -1.796 0.815 -2.021
C -0.687 0.638 -1.595
O 0.419 0.634 -2.343
C -0.402 0.419 -0.105
O -1.582 0.026 0.519
O 0.039 1.679 0.320
C 0.626 -0.682 0.133
C 0.709 -1.068 1.585
F 1.093 0.014 2.336
F 1.666 -2.013 1.747
H 0.147 0.823 -3.250
H -2.304 0.489 0.077
H 0.348 1.591 1.228
H 0.342 -1.572 -0.427
H 1.605 -0.352 -0.204
H -0.223 -1.439 2.002

16
O=C(O)C(O)(O)CC(F)F conformer 2, 0.70 kcal/mol
O 1.610 1.937 0.253
C 1.476 0.822 0.672
O 2.267 0.264 1.603
C 0.384 -0.162 0.235
O -0.273 -0.684 1.359
O 1.077 -1.149 -0.470
C -0.665 0.559 -0.596
C -1.851 -0.315 -0.900
F -1.452 -1.417 -1.619
F -2.724 0.361 -1.683
H 2.941 0.918 1.827
H 0.391 -1.127 1.897
H 0.435 -1.658 -0.977
H -0.221 0.898 -1.529
H -1.020 1.430 -0.050
H -2.377 -0.677 -0.022

16
O=C(O)C(O)(O)CC(F)F conformer 3, 1.18 kcal/mol
O 0.310 -1.048 -2.525
C -0.448 -0.965 -1.598
O -1.449 -1.813 -1.390
C -0.294 0.140 -0.542
O -1.598 0.428 -0.113
O 0.316 1.248 -1.127
C 0.584 -0.369 0.606
C 0.953 0.735 1.561
F 1.685 0.231 2.581
F -0.185 1.268 2.120
H -2.004 -1.435 -0.692
H -1.549 0.968 0.682
H 0.592 0.983 -2.014
H 1.508 -0.767 0.189
H 0.077 -1.158 1.161
H 1.501 1.553 1.102

16
O=C(O)C(O)(O)CC(F)F conformer 4, 1.85 kcal/mol
O -0.983 0.186 2.212
C -0.719 0.615 1.123
O -1.502 1.447 0.424
C 0.616 0.356 0.413
O 1.331 -0.575 1.132
O 1.326 1.582 0.440
C 0.477 -0.146 -1.016
C -0.156 -1.508 -1.099
F -0.257 -1.881 -2.400
F -1.426 -1.459 -0.599
H -2.299 1.600 0.947
H 1.030 -0.531 2.047
H 0.810 2.245 -0.029
H -0.114 0.549 -1.610
H 1.483 -0.202 -1.429
H 0.384 -2.279 -0.557

C=C(C)C[C@@H](O)[S@@](C)=O

conformer	shape	relative energy (kcal/mol)
1	C1-C2-C4-C5 112°; C2-C4-C5-O6 174°; C4-C5-O6-H18 81°; C4-C5-S7-C8 169°; hydrogen bond O6-H···O9 2.00 Å	0.00
2	C1-C2-C4-C5 103°; C2-C4-C5-O6 66°; C4-C5-O6-H18 83°; C4-C5-S7-C8 165°; hydrogen bond O6-H···O9 1.97 Å	0.14
3	C1-C2-C4-C5 -6°; C2-C4-C5-O6 170°; C4-C5-O6-H18 83°; C4-C5-S7-C8 166°; hydrogen bond O6-H···O9 1.96 Å	0.52
4	C1-C2-C4-C5 110°; C2-C4-C5-O6 176°; C4-C5-O6-H18 156°; C4-C5-S7-C8 96°; hydrogen bond O6-H···O9 1.99 Å	0.85

N/C=C/C=O

conformer	shape	relative energy (kcal/mol)
1	H6-N1-C2-C3 14°; C2-C3-C4-O5 179°	0.00
2	H6-N1-C2-C3 11°; C2-C3-C4-O5 0°	1.29

10
N/C=C/C=O conformer 1, 0.00 kcal/mol
N -0.822 -1.312 1.051
C -0.502 -0.170 0.380
C 0.564 0.014 -0.425
C 0.719 1.282 -1.105
O 1.639 1.572 -1.845
H -0.129 -2.032 1.128
H -1.476 -1.255 1.807
H -1.218 0.635 0.496
H 1.312 -0.751 -0.583
H -0.086 2.017 -0.903

10
N/C=C/C=O conformer 2, 1.29 kcal/mol
N 1.831 -0.343 0.167
C 0.568 -0.161 -0.293
C -0.504 0.212 0.436
C -1.786 0.411 -0.223
O -1.992 0.270 -1.415
H 2.000 -0.366 1.155
H 2.503 -0.804 -0.414
H 0.433 -0.303 -1.358
H -0.440 0.374 1.504
H -2.613 0.712 0.442

CC(=O)[C@@H]1CN[C@@](/C=C\O)(NO)C1

conformer	shape	relative energy (kcal/mol)
1	C1-C2-C4-C5 -179°; N6-C7-C8-C9 18°; C8-C9-O10-H23 -4°; N6-C7-N11-O12 51°; C7-N11-O12-H25 128°; hydrogen bond N6-H···O12 2.17 Å; hydrogen bond O10-H···N6 1.78 Å	0.00
2	C1-C2-C4-C5 53°; N6-C7-C8-C9 21°; C8-C9-O10-H23 -3°; N6-C7-N11-O12 49°; C7-N11-O12-H25 126°; hydrogen bond N6-H···O12 2.17 Å; hydrogen bond O10-H···N6 1.79 Å	0.04
3	C1-C2-C4-C5 179°; N6-C7-C8-C9 -30°; C8-C9-O10-H23 8°; N6-C7-N11-O12 -48°; C7-N11-O12-H25 -114°; hydrogen bond O10-H···N6 1.86 Å	0.65
4	C1-C2-C4-C5 179°; N6-C7-C8-C9 16°; C8-C9-O10-H23 -4°; N6-C7-N11-O12 78°; C7-N11-O12-H25 -135°; hydrogen bond O10-H···N6 1.78 Å	1.53
5	C1-C2-C4-C5 50°; N6-C7-C8-C9 150°; C8-C9-O10-H23 1°; N6-C7-N11-O12 -48°; C7-N11-O12-H25 -105°	1.88

CC(=O)[C@@H]1CN[C@](/C=C/O)(NO)C1

conformer	shape	relative energy (kcal/mol)
1	C1-C2-C4-C5 -117°; N6-C7-C8-C9 11°; C8-C9-O10-H23 0°; N6-C7-N11-O12 45°; C7-N11-O12-H25 116°; hydrogen bond N11-H···O3 2.24 Å	0.00
2	C1-C2-C4-C5 -94°; N6-C7-C8-C9 -145°; C8-C9-O10-H23 179°; N6-C7-N11-O12 40°; C7-N11-O12-H25 114°; hydrogen bond N11-H···O3 2.23 Å	1.12
3	C1-C2-C4-C5 -34°; N6-C7-C8-C9 -122°; C8-C9-O10-H23 175°; N6-C7-N11-O12 -177°; C7-N11-O12-H25 104°; hydrogen bond O12-H···O3 2.02 Å	1.14
4	C1-C2-C4-C5 -174°; N6-C7-C8-C9 -13°; C8-C9-O10-H23 180°; N6-C7-N11-O12 -50°; C7-N11-O12-H25 -125°; hydrogen bond N6-H···O12 2.21 Å	1.55
5	C1-C2-C4-C5 -65°; N6-C7-C8-C9 152°; C8-C9-O10-H23 -179°; N6-C7-N11-O12 -171°; C7-N11-O12-H25 102°; hydrogen bond O12-H···O3 2.03 Å	2.66

CC(=O)[C@@H]1CN[C@](/C=C\O)(NO)C1

conformer	shape	relative energy (kcal/mol)
1	C1-C2-C4-C5 47°; N6-C7-C8-C9 -23°; C8-C9-O10-H23 4°; N6-C7-N11-O12 -48°; C7-N11-O12-H25 -128°; hydrogen bond N6-H···O12 2.18 Å; hydrogen bond O10-H···N6 1.79 Å	0.00
2	C1-C2-C4-C5 -157°; N6-C7-C8-C9 33°; C8-C9-O10-H23 -11°; N6-C7-N11-O12 -169°; C7-N11-O12-H25 -126°; hydrogen bond O10-H···N6 1.87 Å; hydrogen bond N11-H···O3 2.16 Å	0.27
3	C1-C2-C4-C5 167°; N6-C7-C8-C9 -91°; C8-C9-O10-H23 10°; N6-C7-N11-O12 50°; C7-N11-O12-H25 -52°; hydrogen bond O10-H···O12 1.68 Å; hydrogen bond O12-H···N6 2.03 Å	2.59
4	C1-C2-C4-C5 78°; N6-C7-C8-C9 -148°; C8-C9-O10-H23 -4°; N6-C7-N11-O12 49°; C7-N11-O12-H25 104°	3.07